**Tautomeric equilibria (computed, gas phase, 298.15 K, machine-learned potential, ±2 kJ/mol)**

tautomer A: tautomer B; ΔH (A to B) (kJ/mol); ΔG (A to B) (kJ/mol)
NCNC(O)=C(N)CN: NCNC(=O)C(N)CN; -96.6; -97.2
NCN=C(O)C(N)CN: NCNC(=O)C(N)CN; -47.1; -48.8
NC=C(N)C(O)NCN: NCNC(=O)C(N)CN; -97.1; -97.2
N=CC(N)C(O)NCN: NCNC(=O)C(N)CN; -102.2; -104.3
N=C(Cc1ccccc1)C(O)NCN: NCNC(=O)C(N)Cc1ccccc1; -95.1; -92.2
NCN=C(O)C(N)Cc1ccccc1: NCNC(=O)C(N)Cc1ccccc1; -61.6; -60.6
NCNC(O)=C(N)Cc1ccccc1: NCNC(=O)C(N)Cc1ccccc1; -104.8; -102.8
NCNC(O)C(N)=Cc1ccccc1: NCNC(=O)C(N)Cc1ccccc1; -108.7; -106.8